Relaxed molecules: calculated positions (Å); atoms in no particular order

| atom | x (Å) | y (Å) | z (Å) |
| --- | --- | --- | --- |
| O1 | 2.462 | -0.411 | 0.338 |
| C2 | -0.630 | 1.344 | -0.251 |
| H3 | -1.133 | -1.913 | 3.424 |
| H4 | -0.110 | 2.301 | -0.248 |
| O5 | 2.131 | 1.688 | -0.395 |
| C6 | 1.677 | 0.625 | -0.036 |
| O7 | -0.404 | -0.845 | 1.874 |
| H8 | -1.111 | 1.211 | -3.463 |
| H9 | -0.091 | 2.376 | -2.583 |
| H10 | -1.384 | 1.313 | 0.531 |
| C11 | -0.135 | -0.943 | 0.494 |
| H12 | -1.889 | -2.295 | 1.861 |
| H13 | 0.600 | -1.724 | 0.301 |
| H14 | -0.250 | -2.883 | 2.225 |
| H15 | 3.362 | -0.079 | 0.251 |
| C16 | -0.948 | -2.052 | 2.364 |
| C17 | -0.486 | 1.358 | -2.588 |
| N18 | 0.353 | 0.315 | 0.023 |
| H19 | -1.057 | -1.172 | -0.051 |
| O20 | -1.308 | 1.131 | -1.456 |
| H21 | 0.351 | 0.657 | -2.619 |

Bonds of each atom but hydrogen, with their lengths:
O1: C6 1.353, H15 0.963
C2: H4 1.089, H10 1.087, N18 1.449, O20 1.399
O5: C6 1.210
C6: O1 1.353, O5 1.210, N18 1.361
O7: C11 1.409, C16 1.412
C11: O7 1.409, H13 1.090, N18 1.429, H19 1.095
C16: H3 1.085, O7 1.412, H12 1.094, H14 1.094
C17: H8 1.085, H9 1.092, O20 1.417, H21 1.092
N18: C2 1.449, C6 1.361, C11 1.429
O20: C2 1.399, C17 1.417

Double bond: O5=C6

SMILES: COCN(COC)C(=O)O

Atoms in the order of the SMILES: C17, O20, C2, N18, C11, O7, C16, C6, O5, O1

---

| atom | x (Å) | y (Å) | z (Å) |
| --- | --- | --- | --- |
| H1 | 0.546 | 1.124 | -3.562 |
| H2 | 0.272 | 3.762 | 2.347 |
| H3 | -2.827 | -3.073 | 0.134 |
| H4 | 0.370 | 1.374 | -1.736 |
| C5 | 0.676 | 1.659 | 1.980 |
| H6 | -0.340 | 1.427 | 1.663 |
| O7 | 0.022 | -0.374 | -0.014 |
| H8 | 2.702 | 0.917 | 1.446 |
| H9 | 2.066 | -0.696 | -0.213 |
| H10 | -1.355 | -1.018 | 1.315 |
| C11 | -0.150 | -1.265 | -1.117 |
| H12 | 0.852 | 3.410 | 0.717 |
| H13 | 1.975 | 3.394 | 2.071 |
| H14 | 0.733 | 1.433 | 3.047 |
| H15 | -2.270 | -0.966 | -1.196 |
| C16 | 1.646 | 0.796 | 1.237 |
| O17 | -2.091 | -1.637 | 1.332 |
| H18 | 0.136 | -1.258 | -3.291 |
| C19 | 0.138 | -0.599 | -2.430 |
| C20 | 0.958 | 3.145 | 1.768 |
| C21 | 0.363 | 0.704 | -2.584 |
| H22 | -1.708 | -2.482 | -1.896 |
| C23 | -1.575 | -1.795 | -1.057 |
| H24 | 0.541 | -2.108 | -0.982 |
| C25 | 1.325 | -0.109 | 0.316 |
| C26 | -1.897 | -2.518 | 0.242 |
| H27 | -1.104 | -3.243 | 0.466 |

Bonds of each atom but hydrogen, with their lengths:
C5: H6 1.089, H14 1.092, C16 1.496, C20 1.527
O7: C11 1.428, C25 1.370
C11: O7 1.428, C19 1.500, C23 1.522, H24 1.098
C16: C5 1.496, H8 1.083, C25 1.331
O17: H10 0.962, C26 1.415
C19: C11 1.500, H18 1.084, C21 1.331
C20: H2 1.089, C5 1.527, H12 1.089, H13 1.090
C21: H1 1.080, H4 1.081, C19 1.331
C23: C11 1.522, H15 1.091, H22 1.093, C26 1.521
C25: O7 1.370, H9 1.083, C16 1.331
C26: H3 1.088, O17 1.415, C23 1.521, H27 1.098

Double bonds: C16=C25, C19=C21

C11 [C@H]: H24, C23, O7 anticlockwise seen from C19
C25=C16 Z: O7 and C5 on the same side

SMILES: C=C[C@H](CCO)O/C=C\CC

Atoms in the order of the SMILES: C21, C19, C11, C23, C26, O17, O7, C25, C16, C5, C20

---

| atom | x (Å) | y (Å) | z (Å) |
| --- | --- | --- | --- |
| H1 | 0.604 | -0.513 | -2.366 |
| C2 | -1.780 | 0.156 | -1.698 |
| H3 | 2.534 | 0.123 | 3.210 |
| O4 | 1.790 | 0.698 | 2.991 |
| C5 | 0.145 | 0.987 | 1.406 |
| O6 | 1.824 | -0.740 | 1.287 |
| H7 | 0.672 | -2.360 | 0.260 |
| C8 | 1.303 | 0.223 | 1.818 |
| C9 | 0.491 | -0.623 | -1.288 |
| H10 | -2.508 | 0.890 | -1.366 |
| N11 | -0.592 | 0.230 | -0.868 |
| C12 | -0.653 | 0.896 | 0.302 |
| H13 | -1.518 | 0.361 | -2.736 |
| S14 | 0.220 | -2.399 | -0.998 |
| H15 | -1.532 | 1.528 | 0.347 |
| H16 | -2.226 | -0.838 | -1.640 |
| H17 | -0.178 | 1.719 | 2.129 |
| H18 | 1.406 | -0.336 | -0.789 |

Bonds of each atom but hydrogen, with their lengths:
C2: H10 1.086, N11 1.451, H13 1.090, H16 1.091
O4: H3 0.965, C8 1.356
C5: C8 1.447, C12 1.365, H17 1.078
O6: C8 1.217
C8: O4 1.356, C5 1.447, O6 1.217
C9: H1 1.089, N11 1.441, S14 1.820, H18 1.081
N11: C2 1.451, C9 1.441, C12 1.348
C12: C5 1.365, N11 1.348, H15 1.084
S14: H7 1.337, C9 1.820

Double bonds: C5=C12, O6=C8

C12=C5 Z: N11 and C8 on the same side

SMILES: CN(/C=C\C(=O)O)CS

Atoms in the order of the SMILES: C2, N11, C12, C5, C8, O6, O4, C9, S14

---

| atom | x (Å) | y (Å) | z (Å) |
| --- | --- | --- | --- |
| C1 | 1.147 | -1.797 | 1.922 |
| C2 | 0.449 | -1.888 | 0.674 |
| H3 | -1.240 | 2.685 | -0.189 |
| H4 | 2.268 | -0.024 | 2.690 |
| O5 | 1.350 | 0.144 | 0.841 |
| H6 | -0.960 | 2.001 | -2.688 |
| N7 | -0.482 | 2.108 | -0.525 |
| H8 | 0.135 | 1.899 | 0.249 |
| H9 | -1.899 | -0.175 | 0.782 |
| H10 | 1.248 | -2.559 | 2.674 |
| C11 | 0.114 | -0.145 | -1.234 |
| C12 | 0.601 | -0.690 | 0.055 |
| O13 | -1.461 | 1.225 | -2.423 |
| H14 | 0.940 | 0.320 | -1.779 |
| C15 | -0.996 | 0.912 | -1.130 |
| S16 | -2.513 | 0.225 | -0.338 |
| H17 | -0.097 | -2.729 | 0.284 |
| H18 | -0.275 | -0.961 | -1.837 |
| C19 | 1.669 | -0.550 | 1.970 |

Bonds of each atom but hydrogen, with their lengths:
C1: C2 1.433, H10 1.075, C19 1.353
C2: C1 1.433, C12 1.357, H17 1.076
O5: C12 1.369, C19 1.363
N7: H3 1.010, H8 1.012, C15 1.435
C11: C12 1.482, H14 1.093, C15 1.536, H18 1.087
C12: C2 1.357, O5 1.369, C11 1.482
O13: H6 0.961, C15 1.409
C15: N7 1.435, C11 1.536, O13 1.409, S16 1.844
S16: H9 1.338, C15 1.844
C19: C1 1.353, H4 1.074, O5 1.363

Aromatic bonds: C1:C2, C1:C19, C2:C12, O5:C12, O5:C19

SMILES: N[C@](O)(S)Cc1ccco1

Atoms in the order of the SMILES: N7, C15, O13, S16, C11, C12, C2, C1, C19, O5

---

| atom | x (Å) | y (Å) | z (Å) |
| --- | --- | --- | --- |
| N1 | 0.283 | 1.000 | -0.956 |
| O2 | 2.211 | 1.445 | 0.232 |
| H3 | 0.926 | 0.904 | 2.330 |
| H4 | -1.557 | -1.819 | 2.804 |
| C5 | -0.456 | -0.475 | 1.423 |
| O6 | 0.313 | 0.190 | -3.119 |
| F7 | -0.948 | 2.029 | -3.271 |
| C8 | -0.925 | 0.715 | -3.391 |
| H9 | -0.490 | 1.663 | 1.587 |
| F10 | -1.191 | 0.398 | -4.645 |
| F11 | -1.864 | 0.196 | -2.618 |
| H12 | -0.261 | -0.821 | 3.602 |
| C13 | 0.352 | -1.720 | 1.665 |
| H14 | -1.243 | -0.548 | 0.687 |
| C15 | 1.047 | 1.127 | 0.240 |
| H16 | 1.838 | -0.080 | -1.845 |
| H17 | 0.115 | -2.603 | 1.093 |
| C18 | 0.243 | 0.860 | 1.483 |
| C19 | 0.856 | 0.383 | -1.887 |
| H20 | 1.399 | -1.593 | 1.899 |
| C21 | -0.647 | -1.252 | 2.690 |

Bonds of each atom but hydrogen, with their lengths:
N1: C15 1.425, C19 1.255
O2: C15 1.207
C5: C13 1.504, H14 1.080, C18 1.508, C21 1.498
O6: C8 1.372, C19 1.360
F7: C8 1.320
C8: O6 1.372, F7 1.320, F10 1.321, F11 1.322
F10: C8 1.321
F11: C8 1.322
C13: C5 1.504, H17 1.078, H20 1.080, C21 1.506
C15: N1 1.425, O2 1.207, C18 1.504
C18: H3 1.089, C5 1.508, H9 1.092, C15 1.504
C19: N1 1.255, O6 1.360, H16 1.086
C21: H4 1.078, C5 1.498, H12 1.080, C13 1.506

Double bonds: N1=C19, O2=C15

N1=C19 E: C15 and O6 on opposite sides

SMILES: O=C(CC1CC1)/N=C/OC(F)(F)F

Atoms in the order of the SMILES: O2, C15, C18, C5, C21, C13, N1, C19, O6, C8, F11, F7, F10

---

| atom | x (Å) | y (Å) | z (Å) |
| --- | --- | --- | --- |
| H1 | 3.037 | 1.399 | -2.463 |
| H2 | 1.945 | -0.281 | -3.653 |
| H3 | -0.437 | 1.904 | -2.020 |
| C4 | -0.522 | -0.425 | 2.219 |
| H5 | -0.142 | -0.084 | 4.309 |
| H6 | 1.154 | 0.909 | 2.331 |
| H7 | 0.401 | -1.650 | 3.722 |
| C8 | -0.391 | -0.904 | 3.637 |
| H9 | -2.226 | -1.642 | 1.762 |
| H10 | 0.983 | 1.658 | -0.014 |
| C11 | -1.622 | -0.489 | 0.061 |
| C12 | -0.737 | 0.459 | -0.455 |
| H13 | -1.316 | -1.361 | 3.985 |
| O14 | 2.088 | 1.343 | -2.344 |
| H15 | -0.287 | -1.294 | -2.721 |
| C16 | 0.274 | 0.943 | 0.381 |
| H17 | -2.405 | -0.885 | -0.572 |
| B18 | 0.136 | -0.205 | -2.473 |
| C19 | 0.371 | 0.511 | 1.697 |
| C20 | 1.678 | 0.004 | -2.626 |
| H21 | 2.195 | -0.714 | -1.977 |
| H22 | -1.844 | 0.826 | -2.260 |
| C23 | -0.816 | 0.892 | -1.907 |
| C24 | -1.519 | -0.917 | 1.380 |

Bonds of each atom but hydrogen, with their lengths:
C4: C8 1.502, C19 1.395, C24 1.393
C8: C4 1.502, H5 1.089, H7 1.091, H13 1.089
C11: C12 1.396, H17 1.082, C24 1.391
C12: C11 1.396, C16 1.398, C23 1.517
O14: H1 0.958, C20 1.428
C16: H10 1.082, C12 1.398, C19 1.388
B18: H15 1.194, C20 1.564, C23 1.559
C19: C4 1.395, H6 1.083, C16 1.388
C20: H2 1.099, O14 1.428, B18 1.564, H21 1.097
C23: H3 1.087, C12 1.517, B18 1.559, H22 1.089
C24: C4 1.393, H9 1.082, C11 1.391

Aromatic bonds: C4:C19, C4:C24, C11:C12, C11:C24, C12:C16, C16:C19

SMILES: Cc1ccc(CBCO)cc1

Atoms in the order of the SMILES: C8, C4, C24, C11, C12, C23, B18, C20, O14, C16, C19

---

| atom | x (Å) | y (Å) | z (Å) |
| --- | --- | --- | --- |
| H1 | 2.496 | 2.538 | 3.230 |
| H2 | 2.323 | -2.292 | 0.540 |
| H3 | 0.748 | -1.125 | 1.998 |
| O4 | -1.189 | -1.793 | -3.210 |
| C5 | -1.196 | -0.219 | -0.891 |
| H6 | 1.172 | 1.169 | -0.008 |
| H7 | -3.279 | -0.097 | -1.262 |
| H8 | -4.296 | -1.347 | -2.937 |
| H9 | 2.883 | 2.324 | 1.524 |
| H10 | -3.443 | -2.247 | -4.138 |
| C11 | 1.153 | -0.636 | 1.118 |
| H12 | 2.855 | 0.931 | 2.600 |
| H13 | 0.381 | 1.248 | 2.935 |
| C14 | 2.009 | -1.281 | 0.326 |
| H15 | -0.265 | -0.649 | -1.246 |
| C16 | -2.235 | -1.346 | -2.774 |
| S17 | -1.124 | 0.758 | 0.535 |
| C18 | 0.674 | 0.754 | 0.869 |
| H19 | 2.412 | -0.811 | -0.561 |
| C20 | 0.891 | 1.676 | 2.068 |
| C21 | 2.367 | 1.878 | 2.374 |
| C22 | -2.318 | -0.487 | -1.570 |
| H23 | 0.415 | 2.636 | 1.864 |
| N24 | -3.432 | -1.584 | -3.384 |

Bonds of each atom but hydrogen, with their lengths:
O4: C16 1.218
C5: H15 1.085, S17 1.730, C22 1.339
C11: H3 1.085, C14 1.333, C18 1.491
C14: H2 1.080, C11 1.333, H19 1.082
C16: O4 1.218, C22 1.481, N24 1.364
S17: C5 1.730, C18 1.829
C18: H6 1.091, C11 1.491, S17 1.829, C20 1.528
C20: H13 1.093, C18 1.528, C21 1.521, H23 1.091
C21: H1 1.089, H9 1.090, H12 1.089, C20 1.521
C22: C5 1.339, H7 1.082, C16 1.481
N24: H8 1.001, H10 1.004, C16 1.364

Double bonds: O4=C16, C5=C22, C11=C14

C18 [C@H]: H6, C20, S17 anticlockwise seen from C11
C5=C22 E: S17 and C16 on opposite sides

SMILES: C=C[C@H](CC)S/C=C/C(N)=O

Atoms in the order of the SMILES: C14, C11, C18, C20, C21, S17, C5, C22, C16, N24, O4

---

| atom | x (Å) | y (Å) | z (Å) |
| --- | --- | --- | --- |
| C1 | -2.172 | -1.239 | -1.702 |
| C2 | 1.732 | -0.592 | 1.104 |
| C3 | -0.538 | 0.166 | -0.410 |
| C4 | -1.421 | -1.060 | -0.399 |
| O5 | -2.853 | -0.370 | -2.185 |
| H6 | 1.423 | -1.632 | 1.183 |
| C7 | 1.060 | 2.097 | 0.783 |
| H8 | 2.267 | -0.449 | 0.163 |
| H9 | -2.145 | -1.007 | 0.417 |
| H10 | 1.733 | 2.390 | 1.588 |
| H11 | -2.053 | -2.228 | -2.178 |
| P12 | 0.264 | 0.503 | 1.222 |
| H13 | 0.304 | 2.873 | 0.679 |
| H14 | 0.204 | 0.081 | -1.210 |
| H15 | 1.632 | 2.027 | -0.144 |
| H16 | -1.183 | 1.016 | -0.644 |
| H17 | 2.404 | -0.368 | 1.931 |
| F18 | -0.660 | -2.208 | -0.201 |

Bonds of each atom but hydrogen, with their lengths:
C1: C4 1.515, O5 1.205, H11 1.104
C2: H6 1.088, H8 1.092, P12 1.835, H17 1.089
C3: C4 1.511, P12 1.849, H14 1.094, H16 1.092
C4: C1 1.515, C3 1.511, H9 1.092, F18 1.391
O5: C1 1.205
C7: H10 1.089, P12 1.835, H13 1.088, H15 1.092
P12: C2 1.835, C3 1.849, C7 1.835
F18: C4 1.391

Double bond: C1=O5

C4 [C@H]: H9, F18, C1 anticlockwise seen from C3

SMILES: CP(C)C[C@H](F)C=O

Atoms in the order of the SMILES: C7, P12, C2, C3, C4, F18, C1, O5